**Calculated heats of reaction (isolated molecules, 298.15 K, ±0.7 kcal/mol)**

reaction: type | reaction enthalpy (kcal/mol)
CC1CCC([SiH3])CC1 + methyl formate, COC=O → COC(=O)C1CCC([SiH3])CC1 + methane, C: reverse of the exchange of groups with methane | -8.7
COC(=O)C1CCC([SiH3])C(Cl)C1 + hydrogen chloride, Cl → COC(=O)C1CCC([SiH3])CC1 + chlorine, ClCl: reverse of the chlorination of a saturated carbon | 31.8
COC(=O)C1CCCC(Cl)C1 + hydrogen chloride, Cl → methoxycarbonylcyclohexane, COC(=O)C1CCCCC1 + chlorine, ClCl: reverse of the chlorination of a saturated carbon | 32.1
COC(=O)C1CCCCC1Cl + hydrogen chloride, Cl → methoxycarbonylcyclohexane, COC(=O)C1CCCCC1 + chlorine, ClCl: reverse of the chlorination of a saturated carbon | 31.8
methoxycyclohexane, COC1CCCCC1 + carbon dioxide, O=C=O → COC1CCC(C(=O)O)CC1: reverse of the loss of carbon dioxide | 5.3
CNC(=O)C1CCC(OC)CC1 + water, O → COC1CCC(C(=O)O)CC1 + methylamine, CN: reverse of the condensation of the acid with methylamine | 6.5
COC1CCC(Cl)(C(C)(C)C)CC1 + hydrogen chloride, Cl → COC1CCC(C(C)(C)C)CC1 + chlorine, ClCl: reverse of the chlorination of a saturated carbon | 32.7
isobutane, CC(C)C + COC1CCC(C)CC1 → COC1CCC(C(C)(C)C)CC1 + methane, C: reverse of the exchange of groups with methane | -1.8
COC1CCC(C(C)=O)C(Cl)C1 + hydrogen chloride, Cl → COC1CCC(C(C)=O)CC1 + chlorine, ClCl: reverse of the chlorination of a saturated carbon | 31.9
COC1CCC(C(C)O)CC1 → COC1CCC(C(C)=O)CC1 + hydrogen, [H][H]: reverse of the hydrogenation of the C=O bond | 13.1
COC1CCC(NC(C)=O)C(Cl)C1 + hydrogen chloride, Cl → COC1CCC(NC(C)=O)CC1 + chlorine, ClCl: reverse of the chlorination of a saturated carbon | 31.9
ethane, CC + COC1CCC(NC=O)CC1 → COC1CCC(NC(C)=O)CC1 + methane, C: reverse of the exchange of groups with methane | -9.1